**Deprotonation enthalpies (calculated, gas phase, 298.15 K, ±0.6 kcal/mol)**

**O=C(Cc1ccc(Cl)cc1)ON=CCCl**

ion formed: atom; deprotonation enthalpy (kcal/mol)
- O=C([CH-]c1ccc(Cl)cc1)ON=CCCl: C; 339.9

**COC(=O)CC(Cc1ccccc1)C(=O)NCF**

- COC(=O)CC(Cc1ccccc1)C(=O)[N-]CF: N; 347.0
- COC(=O)[CH-]C(Cc1ccccc1)C(=O)NCF: C; 350.3
- COC(=O)C[C-](Cc1ccccc1)C(=O)NCF: C; 358.6

**C#CC1CC(C(F)(F)F)CO1**

- [C-]#CC1CC(C(F)(F)F)CO1: C; 367.4

**Nc1ccc(C2COC2=O)cc1**

- Nc1ccc([C-]2COC2=O)cc1: C; 354.1
- [NH-]c1ccc(C2COC2=O)cc1: N; 358.8

**O=C(O)Cc1ncccc1Cc1ccccc1**

- O=C([O-])Cc1ncccc1Cc1ccccc1: O; 338.3
- O=C(O)[CH-]c1ncccc1Cc1ccccc1: C; 341.2

**CC(=O)CC(CCBr)C(F)(F)F**

- CC(=O)[CH-]C(CCBr)C(F)(F)F: C; 347.3
- [CH2-]C(=O)CC(CCBr)C(F)(F)F: C; 351.5